**Reaction thermochemistry, computed (isolated molecules, 298.15 K, ±2 kJ/mol)**

| reaction | type | heat of reaction (kJ/mol) |
| --- | --- | --- |
| C=CC[SiH2]CC=C + Br → C=CC[SiH2]CC(C)Br | addition of hydrogen bromide to the C=C bond | -74.6 |
| C=CC[SiH2]CC=C + C=CC=C → C=CC[SiH2]CC1CC=CCC1 | Diels-Alder reaction with 1,3-butadiene | -158.0 |
| C=CC[SiH2]CC=C + ClCl → C=CC[SiH2]C(Cl)C=C + Cl | chlorination of a saturated carbon | -114.5 |
| C=CC[SiH2]CC=C + BrBr → C=CC[SiH2]CC(Br)CBr | addition of bromine to the C=C bond | -119.6 |
| C=CC[SiH2]CC=C + Cl → C=CC[SiH2]CCCCl | addition of hydrogen chloride to the C=C bond | -56.4 |
| C=CC[SiH2]CC=C + Cl → C=CC[SiH2]CC(C)Cl | addition of hydrogen chloride to the C=C bond | -69.7 |
| C=CC[SiH2]CC=C + O → C=CC[SiH2]CCCO | addition of water to the C=C bond | -28.2 |
| C=CC[SiH2]CC=C + Br → C=CC[SiH2]CCCBr | addition of hydrogen bromide to the C=C bond | -64.0 |